Computed bonds broken and formed (isolated molecules, 298.15 K, bond dissociation enthalpies in kcal/mol, from a machine-learned potential, ±0.5 kcal/mol)

O=[N+]([O-])c1cc([N+](=O)[O-])on1 + C -> C[N+](=O)[O-] + O=[N+]([O-])c1ccon1
Broken: N-C in O=[N+]([O-])c1cc([N+](=O)[O-])on1 67.7, C-H in C 104.7
Formed: N-C in C[N+](=O)[O-] 60.5, C-H in O=[N+]([O-])c1ccon1 119.9
ΔH = 172.4 - 180.4 = -8.0 kcal/mol